## Enthalpies of isomers, computed (gas phase, 298.15 K)

### C9H16O2 (±0.9 kJ/mol)

{"isomer": "C[C@H]1C[C@H](C(C)(C)C)C(=O)O1", "relative_enthalpy_kj_per_mol": 3}
{"isomer": "C[C@H]1C[C@@H](C(C)(C)C)C(=O)O1", "relative_enthalpy_kj_per_mol": 0}

### C7H14N2O (±0.8 kJ/mol)

{"isomer": "C1NC[C@H]2COCC[C@H]2N1", "relative_enthalpy_kj_per_mol": 30}
{"isomer": "C1NC[C@H]2COCC[C@@H]2N1", "relative_enthalpy_kj_per_mol": 0}

### C8H10F3NO3 (±3 kJ/mol)

{"isomer": "O=C(CC1CCC1)O/N=C\\OC(F)(F)F", "relative_enthalpy_kj_per_mol": 322}
{"isomer": "C=C[C@H](CC(=O)O)N/C=C\\OC(F)(F)F", "relative_enthalpy_kj_per_mol": 164}
{"isomer": "CC(=O)ON1CC[C@H](C(F)(F)F)CC1=O", "relative_enthalpy_kj_per_mol": 138}
{"isomer": "C[C@H](CCC#N)OC(=O)COC(F)(F)F", "relative_enthalpy_kj_per_mol": 88}
{"isomer": "C[C@H](COC(F)(F)F)OC(=O)CCC#N", "relative_enthalpy_kj_per_mol": 76}
{"isomer": "COC(=O)[C@H]1CCN(C(F)(F)F)C(=O)C1", "relative_enthalpy_kj_per_mol": 41}
{"isomer": "COC(=O)N1CC[C@H](C(F)(F)F)CC1=O", "relative_enthalpy_kj_per_mol": 17}
{"isomer": "CC(C)[C@H]1C(=O)NC(=O)[C@@H]1OC(F)(F)F", "relative_enthalpy_kj_per_mol": 0}

### C13H21ClF3NO (±1.2 kJ/mol)

{"isomer": "OC[C@H]([C@H]1[C@H]2CCCCN[C@H]2CC[C@@H]1Cl)C(F)(F)F", "relative_enthalpy_kj_per_mol": 17}
{"isomer": "OC[C@H]([C@H]1[C@H]2CCCCN[C@@H]2CC[C@@H]1Cl)C(F)(F)F", "relative_enthalpy_kj_per_mol": 16}
{"isomer": "OC[C@H]([C@H]1[C@@H]2CCCCN[C@H]2CC[C@H]1Cl)C(F)(F)F", "relative_enthalpy_kj_per_mol": 6}
{"isomer": "OC[C@H]([C@H]1[C@H]2CCCCN[C@H]2CC[C@H]1Cl)C(F)(F)F", "relative_enthalpy_kj_per_mol": 0}

### C13H24N2OS (±1.1 kJ/mol)

{"isomer": "NC[C@H]1CSC[C@H]2CCCC[C@H]3CNCO[C@]312", "relative_enthalpy_kj_per_mol": 19}
{"isomer": "NC[C@H]1CSC[C@H]2CCCC[C@H]3CNCO[C@@]312", "relative_enthalpy_kj_per_mol": 14}
{"isomer": "NC[C@H]1CSC[C@@H]2CCCC[C@H]3CNCO[C@]312", "relative_enthalpy_kj_per_mol": 13}
{"isomer": "NC[C@H]1CSC[C@@H]2CCCC[C@H]3CNCO[C@@]312", "relative_enthalpy_kj_per_mol": 0}

### C8H13N (±0.8 kJ/mol)

{"isomer": "C/C(=C/CC#N)C(C)C", "relative_enthalpy_kj_per_mol": 1}
{"isomer": "C/C(=C\\CC#N)C(C)C", "relative_enthalpy_kj_per_mol": 0}

### C11H15NOS (±1 kJ/mol)

{"isomer": "C[S@](=O)[C@@H]1CC[C@@H](c2ccncc2)C1", "relative_enthalpy_kj_per_mol": 5}
{"isomer": "C[S@](=O)[C@H]1CC[C@@H](c2ccncc2)C1", "relative_enthalpy_kj_per_mol": 5}
{"isomer": "C[S@](=O)[C@H]1CC[C@H](c2ccncc2)C1", "relative_enthalpy_kj_per_mol": 3}
{"isomer": "C[S@](=O)[C@@H]1CC[C@H](c2ccncc2)C1", "relative_enthalpy_kj_per_mol": 0}

### C6H12N2 (±0.8 kJ/mol)

{"isomer": "C1NC[C@H]2CC[C@@H]2N1", "relative_enthalpy_kj_per_mol": 33}
{"isomer": "C1NC[C@H]2CC[C@H]2N1", "relative_enthalpy_kj_per_mol": 0}